Vibrations, computed (isolated molecules, harmonic):

**O=C(Oc1nnnc2cnccc12)N1CSC[C@@H]2CCCO[C@@H]21, C14H15N5O3S**

Vibrational wavenumbers, cm⁻¹: 22, 26, 46, 57, 86, 95, 126, 157, 168, 196, 205, 233, 276, 279, 301, 328, 350, 356, 389, 415, 452, 458, 481, 491, 529, 538, 555, 580, 608, 636, 658, 681, 726, 730, 758, 767, 781, 819, 830, 847, 856, 864, 876, 882, 896, 931, 938, 956, 960, 977, 998, 1004, 1021, 1057, 1070, 1082, 1098, 1135, 1154, 1158, 1184, 1207, 1212, 1236, 1246, 1255, 1259, 1263, 1279, 1314, 1316, 1323, 1339, 1358, 1369, 1378, 1384, 1387, 1401, 1416, 1421, 1429, 1467, 1469, 1484, 1490, 1497, 1513, 1514, 1572, 1621, 1657, 1794, 2996, 3028, 3044, 3050, 3060, 3061, 3080, 3098, 3106, 3117, 3122, 3186, 3187, 3190, 3201
Zero-point energy: 775 kJ/mol
Entropy at 298.15 K (vibrations below 60 cm^-1 counted as 60): 579.7 J/(mol K)
Rotational constants (GHz): 0.531, 0.141, 0.130

**NC(=O)n1ncnn1, C2H3N5O**

Vibrational wavenumbers, cm⁻¹: 66, 168, 242, 251, 427, 512, 574, 681, 681, 720, 761, 903, 1005, 1035, 1106, 1143, 1214, 1276, 1289, 1321, 1406, 1494, 1614, 1869, 3302, 3608, 3754
Zero-point energy: 194 kJ/mol
Entropy at 298.15 K (vibrations below 60 cm^-1 counted as 60): 341.8 J/(mol K)
Rotational constants (GHz): 5.430, 1.816, 1.361